## Conformers, computed (isolated molecules, atoms numbered as in the SMILES, hydrogens last, ±0.4 kJ/mol)

### CN1[C@@H](C#N)CC[C@H](B(O)O)[C@]1(N)C=O

conformer	shape	ΔE (kJ/mol)
1	C7-C8-B9-O10 14°; C8-B9-O10-H25 -9°; C8-B9-O11-H26 180°; C8-C12-N13-H27 -46°; C8-C12-C14-O15 -3°; C1 on N2 equatorial; C4 on C3 equatorial; B9 on C8 equatorial; N13 on C12 equatorial; C14 on C12 axial; hydrogen bond N13-H···O11 2.08 Å	0.00
2	C7-C8-B9-O10 87°; C8-B9-O10-H25 5°; C8-B9-O11-H26 -2°; C8-C12-N13-H27 -65°; C8-C12-C14-O15 99°; C1 on N2 equatorial; C4 on C3 axial; B9 on C8 axial; N13 on C12 axial; C14 on C12 equatorial; hydrogen bond O11-H···N2 2.02 Å	0.28
3	C7-C8-B9-O10 -175°; C8-B9-O10-H25 -176°; C8-B9-O11-H26 175°; C8-C12-N13-H27 35°; C8-C12-C14-O15 94°; C1 on N2 equatorial; C4 on C3 axial; B9 on C8 axial; N13 on C12 axial; C14 on C12 equatorial	11.59
4	C7-C8-B9-O10 20°; C8-B9-O10-H25 175°; C8-B9-O11-H26 -176°; C8-C12-N13-H27 -72°; C8-C12-C14-O15 89°; C1 on N2 equatorial; C4 on C3 axial; B9 on C8 axial; N13 on C12 axial; C14 on C12 equatorial	15.54

### CN1[C@@H](C(=O)O)C[C@H]2[C@H]1CCN2COC(=O)Oc1ccncn1

conformer	shape	ΔE (kJ/mol)
1	N2-C3-C4-O5 -174°; C3-C4-O6-H28 0°; C11-N12-C13-O14 65°; N12-C13-O14-C15 -131°; C13-O14-C15-O16 -8°; hydrogen bond O6-H···N2 1.87 Å	0.00
2	N2-C3-C4-O5 -176°; C3-C4-O6-H28 1°; C11-N12-C13-O14 65°; N12-C13-O14-C15 -128°; C13-O14-C15-O16 -8°; hydrogen bond O6-H···N2 1.87 Å	0.01
3	N2-C3-C4-O5 -174°; C3-C4-O6-H28 0°; C11-N12-C13-O14 69°; N12-C13-O14-C15 -103°; C13-O14-C15-O16 0°; hydrogen bond O6-H···N2 1.88 Å	3.95
4	N2-C3-C4-O5 -6°; C3-C4-O6-H28 178°; C11-N12-C13-O14 -64°; N12-C13-O14-C15 156°; C13-O14-C15-O16 10°	11.54
5	N2-C3-C4-O5 -6°; C3-C4-O6-H28 177°; C11-N12-C13-O14 -64°; N12-C13-O14-C15 176°; C13-O14-C15-O16 -1°	11.60

### CN1[C@@H](C(C)(C)NO)C[C@@H](NO)[C@@]1(Cl)NN

conformer	shape	ΔE (kJ/mol)
1	N2-C3-C4-C5 -85°; C3-C4-N7-O8 49°; C4-N7-O8-H28 123°; C9-C10-N11-O12 -164°; C10-N11-O12-H33 -77°	0.00
2	N2-C3-C4-C5 -64°; C3-C4-N7-O8 74°; C4-N7-O8-H28 -103°; C9-C10-N11-O12 -148°; C10-N11-O12-H33 -109°	1.75
3	N2-C3-C4-C5 43°; C3-C4-N7-O8 -173°; C4-N7-O8-H28 -123°; C9-C10-N11-O12 45°; C10-N11-O12-H33 132°	3.11

### CN1[C@@H](C(C)(C)NO)C[C@@H](NO)[C@]1(Cl)NN

conformer	shape	ΔE (kJ/mol)
1	N2-C3-C4-C5 48°; C3-C4-N7-O8 -173°; C4-N7-O8-H28 -122°; C9-C10-N11-O12 -59°; C10-N11-O12-H33 -129°	0.00
2	N2-C3-C4-C5 -174°; C3-C4-N7-O8 -67°; C4-N7-O8-H28 -130°; C9-C10-N11-O12 -48°; C10-N11-O12-H33 -127°; hydrogen bond N7-H···O12 2.22 Å; hydrogen bond N11-H···O8 2.01 Å	5.99
3	N2-C3-C4-C5 -63°; C3-C4-N7-O8 -176°; C4-N7-O8-H28 -124°; C9-C10-N11-O12 -51°; C10-N11-O12-H33 -126°	7.86

### CN1[C@@H](CCO)[C@@H](N)S[C@@]1(Cl)CC(C)(C)C

conformer	shape	ΔE (kJ/mol)
1	N2-C3-C4-C5 -60°; C3-C4-C5-O6 -175°; C4-C5-O6-H25 -66°; C3-C7-N8-H27 -170°; S9-C10-C12-C13 72°	0.00
2	N2-C3-C4-C5 -96°; C3-C4-C5-O6 178°; C4-C5-O6-H25 177°; C3-C7-N8-H27 178°; S9-C10-C12-C13 -66°	0.74
3	N2-C3-C4-C5 -54°; C3-C4-C5-O6 -61°; C4-C5-O6-H25 -173°; C3-C7-N8-H27 -172°; S9-C10-C12-C13 -68°	2.23
4	N2-C3-C4-C5 60°; C3-C4-C5-O6 90°; C4-C5-O6-H25 -44°; C3-C7-N8-H27 -56°; S9-C10-C12-C13 -40°; hydrogen bond O6-H···N8 1.94 Å	7.64
5	N2-C3-C4-C5 48°; C3-C4-C5-O6 -168°; C4-C5-O6-H25 65°; C3-C7-N8-H27 -90°; S9-C10-C12-C13 77°	9.17

### CN1[C@@H](CCO)[C@@H](N)S[C@]1(Cl)CC(C)(C)C

conformer	shape	ΔE (kJ/mol)
1	N2-C3-C4-C5 57°; C3-C4-C5-O6 87°; C4-C5-O6-H25 -65°; C3-C7-N8-H27 60°; S9-C10-C12-C13 52°; hydrogen bond O6-H···N8 1.90 Å	0.00
2	N2-C3-C4-C5 169°; C3-C4-C5-O6 55°; C4-C5-O6-H25 69°; C3-C7-N8-H27 59°; S9-C10-C12-C13 45°	4.18
3	N2-C3-C4-C5 -180°; C3-C4-C5-O6 -73°; C4-C5-O6-H25 -178°; C3-C7-N8-H27 51°; S9-C10-C12-C13 44°; hydrogen bond N8-H···O6 2.25 Å	12.28